Distorted molecules, calculated positions (Å), relaxed positions (Å), forces (eV/Å, ±0.009) and work on the way back, half of force times distance (eV). Atoms in the order of the SMILES, hydrogens last

O=C(O)C[C@@H]1CC[C@H]1c1cccs1

O1: at (-0.657, 1.986, 1.957); relaxed (-0.703, 2.012, 2.007); force (1.675, 3.250, 0.387); work (0.013)
C2: at (-1.230, 1.032, 1.632); relaxed (-1.294, 1.011, 1.694); force (-3.173, -3.207, -0.343); work (0.125)
O3: at (-2.418, 0.972, 0.939); relaxed (-2.402, 1.033, 0.925); force (0.105, 4.289, -1.151); work (0.140)
C4: at (-0.921, -0.353, 2.036); relaxed (-0.891, -0.391, 2.051); force (2.620, -1.714, 2.282); work (0.089)
C5: at (-0.404, -1.169, 0.886); relaxed (-0.382, -1.127, 0.821); force (-0.217, 1.887, -2.524); work (0.119)
C6: at (0.443, -2.356, 1.024); relaxed (0.415, -2.435, 1.000); force (-1.825, -5.567, -1.666); work (0.265)
C7: at (1.352, -2.027, -0.251); relaxed (1.304, -1.992, -0.183); force (-1.145, 1.435, 3.268); work (0.164)
C8: at (0.824, -0.581, 0.139); relaxed (0.849, -0.538, 0.078); force (1.137, 1.114, -1.518); work (0.084)
C9: at (0.650, 0.359, -0.989); relaxed (0.632, 0.415, -1.042); force (-0.709, 3.228, -2.590); work (0.165)
C10: at (0.798, 1.794, -1.070); relaxed (0.794, 1.774, -1.032); force (0.705, -1.509, 3.551); work (0.081)
C11: at (0.368, 2.442, -2.216); relaxed (0.412, 2.393, -2.254); force (-0.542, -4.249, -2.025); work (0.131)
C12: at (-0.038, 1.494, -3.206); relaxed (-0.036, 1.491, -3.174); force (0.425, 1.288, 1.927); work (0.029)
S13: at (0.028, -0.101, -2.603); relaxed (0.008, -0.108, -2.562); force (0.225, 0.023, 0.930); work (0.017)
H14: at (-2.592, 1.982, 0.631); relaxed (-2.547, 1.956, 0.682); force (0.458, -3.388, 0.967); work (0.079)
H15: at (-0.003, -0.289, 2.828); relaxed (-0.107, -0.324, 2.802); force (-2.414, -0.190, -1.529); work (0.149)
H16: at (-1.799, -0.905, 2.436); relaxed (-1.749, -0.915, 2.474); force (0.513, 0.762, 0.172); work (0.012)
H17: at (-1.191, -1.280, 0.092); relaxed (-1.192, -1.272, 0.105); force (0.492, -0.168, 0.816); work (0.004)
H18: at (0.922, -2.419, 1.948); relaxed (0.974, -2.422, 1.936); force (1.335, 0.240, 1.300); work (0.027)
H19: at (-0.151, -3.388, 0.968); relaxed (-0.124, -3.375, 0.916); force (1.149, 1.871, 0.080); work (0.026)
H20: at (0.938, -2.337, -1.192); relaxed (0.908, -2.358, -1.129); force (-0.093, -0.356, -0.231); work (-0.002)
H21: at (2.415, -2.204, -0.114); relaxed (2.370, -2.199, -0.138); force (-0.102, -0.011, -0.334); work (0.006)
H22: at (1.493, -0.045, 0.832); relaxed (1.509, -0.067, 0.811); force (-0.105, -0.537, 0.067); work (0.004)
H23: at (1.201, 2.341, -0.147); relaxed (1.156, 2.308, -0.165); force (-0.678, -0.779, -1.477); work (0.041)
H24: at (0.426, 3.432, -2.447); relaxed (0.472, 3.454, -2.441); force (0.159, 2.526, -0.243); work (0.031)
H25: at (-0.393, 1.736, -4.192); relaxed (-0.373, 1.676, -4.181); force (0.007, -0.236, -0.117); work (0.007)

Sum of the work: 1.806 eV. Energy above the relaxed shape: 1.881 eV

C=CC[C@@H](C=C)C[C@@H](C=C)C(=O)O

C1: at (-2.254, -2.375, -2.604); relaxed (-2.356, -2.414, -2.657); force (-2.490, -1.957, -2.102); work (0.221)
C2: at (-1.691, -1.170, -2.424); relaxed (-1.898, -1.204, -2.343); force (-7.741, -2.341, -2.201); work (0.752)
C3: at (-0.515, -0.866, -1.925); relaxed (-0.513, -0.919, -1.857); force (6.848, 1.433, 4.050); work (0.107)
C4: at (-0.613, -0.339, -0.386); relaxed (-0.490, -0.248, -0.474); force (4.930, 8.408, -7.524); work (1.017)
C5: at (-1.085, -1.090, 0.580); relaxed (-1.065, -1.156, 0.567); force (4.658, -7.596, 0.505); work (0.294)
C6: at (-2.052, -0.942, 1.331); relaxed (-2.088, -0.850, 1.365); force (-6.326, 4.970, 3.215); work (0.397)
C7: at (1.013, 0.264, -0.067); relaxed (0.951, 0.149, -0.128); force (-2.562, -8.574, -1.061); work (0.605)
C8: at (1.032, 0.866, 1.171); relaxed (1.081, 0.900, 1.186); force (4.067, 2.615, 1.421); work (0.155)
C9: at (2.489, 1.197, 1.604); relaxed (2.503, 1.151, 1.631); force (-1.917, 0.500, 3.903); work (0.028)
C10: at (3.604, 0.808, 1.055); relaxed (3.593, 0.878, 0.918); force (1.898, 1.361, -1.959); work (0.171)
C11: at (0.421, 2.159, 1.125); relaxed (0.386, 2.244, 1.120); force (-2.908, 1.831, 2.261); work (0.123)
O12: at (0.035, 2.743, 0.157); relaxed (0.071, 2.832, 0.118); force (0.414, 0.669, -0.416); work (0.045)
O13: at (0.107, 2.604, 2.433); relaxed (0.172, 2.749, 2.353); force (-0.496, 4.706, -2.776); work (0.436)
H14: at (-1.715, -3.365, -2.689); relaxed (-1.725, -3.289, -2.576); force (-0.291, 1.379, 0.548); work (0.085)
H15: at (-3.432, -2.531, -2.989); relaxed (-3.369, -2.562, -3.004); force (3.337, 0.839, 1.233); work (0.083)
H16: at (-2.388, -0.379, -2.441); relaxed (-2.560, -0.348, -2.431); force (-0.945, 1.046, -0.400); work (0.095)
H17: at (0.042, -1.733, -1.837); relaxed (0.063, -1.848, -1.819); force (1.369, -2.201, 0.325); work (0.144)
H18: at (0.158, -0.304, -2.587); relaxed (-0.009, -0.254, -2.563); force (-0.497, 0.926, 0.576); work (0.072)
H19: at (-1.186, 0.627, -0.502); relaxed (-1.097, 0.660, -0.524); force (0.349, -0.741, 0.282); work (0.000)
H20: at (-0.444, -2.021, 0.696); relaxed (-0.593, -2.131, 0.662); force (-0.948, 0.488, 0.039); work (0.043)
H21: at (-2.429, -1.592, 2.032); relaxed (-2.459, -1.548, 2.101); force (-0.386, -1.498, 1.472); work (0.024)
H22: at (-2.600, 0.091, 1.317); relaxed (-2.586, 0.109, 1.291); force (0.712, -1.967, -0.193); work (-0.010)
H23: at (1.370, 0.782, -0.840); relaxed (1.350, 0.764, -0.937); force (0.957, 2.250, -3.051); work (0.118)
H24: at (1.696, -0.726, 0.005); relaxed (1.561, -0.756, -0.071); force (-1.541, 1.896, -0.321); work (0.088)
H25: at (0.608, 0.311, 1.914); relaxed (0.581, 0.341, 1.982); force (-1.122, -1.495, 2.146); work (0.066)
H26: at (2.505, 1.692, 2.638); relaxed (2.605, 1.601, 2.611); force (0.095, -0.733, -1.529); work (0.059)
H27: at (3.590, 0.608, -0.008); relaxed (3.545, 0.438, -0.067); force (0.064, -0.951, -0.010); work (0.080)
H28: at (4.583, 1.189, 1.383); relaxed (4.574, 1.093, 1.316); force (-0.606, -0.522, 0.317); work (0.017)
H29: at (-0.194, 3.697, 2.186); relaxed (-0.230, 3.617, 2.225); force (1.078, -4.738, 1.249); work (0.194)

Sum of the work: 5.507 eV. Energy above the relaxed shape: 5.472 eV